**Computed enthalpies of isomers (gas phase, 298.15 K)**

C12H16ClNO (±3 kJ/mol)

isomer: relative enthalpy (kJ/mol)
- CN(/C=C/CCO)Cc1ccc(Cl)cc1: 164
- CC(C)(C)c1cccc(NC(=O)CCl)c1: 0
- C=Cc1c(NO)ccc(Cl)c1C(C)(C)C: 307
- CC(C)(C)c1cccc(C(=O)NCCl)c1: 0
- CC(C)CC(=N)OCc1ccc(Cl)cc1: 72
- CCCC(=O)N(C)Cc1ccc(Cl)cc1: 40
- CC(C)CNC(=O)Cc1ccc(Cl)cc1: 1
- COc1ccc(CN(C)/C=C/CCl)cc1: 190
- CN(C)[C@H]1CCc2cc(Cl)ccc2OC1: 143
- CC(C)(C)C[C@H](N=O)c1ccc(Cl)cc1: 260
- COCCN(C)/C=C/c1ccc(Cl)cc1: 195
- CC(C)CN(C=O)Cc1ccc(Cl)cc1: 38

C12H11FO2 (±3 kJ/mol)

- COC(=O)[C@@H]1[C@H]2[C@H](c3ccc(F)cc3)[C@@H]12: 96
- CC(=O)O[C@H]1C=C(c2ccc(F)cc2)C1: 0
- COC(=O)C1=C[C@H](c2ccc(F)cc2)C1: 33

C11H13NO2S (±3 kJ/mol)

- O=C(Oc1ccccn1)C1CCSCC1: 3
- O=C(O[C@H]1CCCSC1)c1ccncc1: 0
- O=C[C@H]1C[C@H]2[C@H](CSc3cnco3)C[C@H]21: 276
- Cc1cccc(C(=O)N[C@H]2SC[C@@H]2O)c1: 27

C6H14N2O3 (±0.9 kJ/mol)

- CO[C@H]1CCCO[C@H](NO)N1: 1
- CO[C@H]1CCCO[C@@H](NO)N1: 0

C5H9O4P (±1.9 kJ/mol)

- CP(C)C(C(=O)O)C(=O)O: 113
- O=P(O)(O)O/C=C\C1CC1: 0

C5H5N3OS (±1.9 kJ/mol)

- NC(=O)c1ccnc(S)n1: 0
- NC(=O)c1nccc(S)n1: 15